## Interaction energies (computed, isolated molecules, molecules kept rigid in the shapes that they have in contact, zero with the same shapes far apart, machine-learned potential, ±0.4 kJ/mol)

### C[SiH2]C1CCC1 and CO, Si···O

distance (Å)  energy (kJ/mol)
3.24          -7.0
3.44          -12.9
3.64          -14.3
3.84          -13.5
4.04          -11.8
4.34          -9.0
4.64          -6.6
5.14          -3.9
5.64          -2.3
6.64          -0.9
7.64          -0.4
9.64          -0.1

### CBCC and c1ccccc1, B···C

distance (Å)  energy (kJ/mol)
2.71          -8.2
2.91          -16.9
3.11          -19.0
3.31          -17.9
3.51          -15.6
3.81          -11.9
4.11          -8.7
4.61          -5.1
5.11          -3.0
6.11          -1.2
7.11          -0.5
9.11          -0.1

### N#CCC(=O)Br and C#C, Br···C

distance (Å)  energy (kJ/mol)
3.49          -11.6
3.69          -16.7
3.89          -18.0
4.09          -17.2
4.29          -15.5
4.59          -12.5
4.89          -9.6
5.39          -6.0
5.89          -3.6
6.89          -1.3
7.89          -0.5
9.89          0.0

### C[SiH2]C1CC1 and CCO, C···C

distance (Å)  energy (kJ/mol)
3.15          -6.6
3.35          -12.9
3.55          -14.4
3.75          -13.6
3.95          -11.9
4.25          -9.1
4.55          -6.8
5.05          -4.1
5.55          -2.5
6.55          -1.1
7.55          -0.6
9.55          -0.2

### FCC1CC1 and Cl, F···Cl

distance (Å)  energy (kJ/mol)
2.85          -8.7
3.05          -18.5
3.25          -20.6
3.45          -19.4
3.65          -17.2
3.95          -13.5
4.25          -10.3
4.75          -6.6
5.25          -4.2
6.25          -1.9
7.25          -0.9
9.25          -0.3

### C=NCC(N)=O and ClC(Cl)Cl, O···H

distance (Å)  energy (kJ/mol)
1.64          -13.0
1.84          -27.5
2.04          -30.7
2.24          -29.0
2.44          -25.5
2.74          -19.8
3.04          -15.0
3.54          -9.4
4.04          -6.1
5.04          -2.9
6.04          -1.5
8.04          -0.6